Isomers (computed, gas phase, 298.15 K)

**C15H28N2O5S2 (±4 kJ/mol)**

isomer: relative enthalpy (kJ/mol)
CS(=O)(=O)[C@@H](O)S[C@@H]1CCCC[C@@H](C(=O)N[C@H]2CNCCOC2)C1: 0.0
C=CCC(=O)N[C@@]1(S(C)(=O)=O)C[C@@H](C)CCCC[C@]1(C)S(N)(=O)=O: 13.4

**C14H25NO2 (±1.1 kJ/mol)**

C1CC[C@@H](OC[C@@H]2CC[C@@H]3NC[C@@H]3C2)COC1: 0.0
C1CC[C@@H](OC[C@@H]2CC[C@H]3NC[C@@H]3C2)COC1: 27.6
C1CC[C@@H](OC[C@H]2CC[C@@H]3NC[C@H]3C2)COC1: 27.8
C1CC[C@@H](OC[C@H]2CC[C@H]3NC[C@@H]3C2)COC1: 44.8

**C5H6ClN3OS (±2 kJ/mol)**

C[C@@](Cl)(C(N)=O)c1cnsn1: 0.0
CSc1c(Cl)nnn1C(C)=O: 159.2

**C4H5N3O2S (±1.9 kJ/mol)**

NCc1nsnc1C(=O)O: 0.0
NS(=O)(=O)c1cnccn1: 99.4
O[C@@H]1SCOc2n[nH]nc21: 173.9

**C12H16N4O5S (±1.3 kJ/mol)**

NC[C@@]1(OC(=O)c2ccncn2)CC[C@](C=O)(S(N)(=O)=O)C1: 0.0
NC[C@@]1(OC(=O)c2ccncn2)CC[C@@](C=O)(S(N)(=O)=O)C1: 9.7

**C10H12BrFO (±2 kJ/mol)**

OCCC[C@@H](Br)c1ccc(F)cc1: 0.0
CO[C@@H](Br)CCc1ccc(F)cc1: 18.2
FCCC[C@@H](Br)Oc1ccccc1: 19.8

**C12H9F3 (±3 kJ/mol)**

C#Cc1cccc(/C=C/CC(F)(F)F)c1: 0.0
C#CCc1cccc(/C=C/C(F)(F)F)c1: 18.7
C#CC/C=C/c1cccc(C(F)(F)F)c1: 21.6

**C5H4F2N2O2 (±2 kJ/mol)**

O=c1cc(C(F)F)[nH]c(=O)[nH]1: 0.0
O=C(NC(F)F)c1cocn1: 86.9
O=C(O)c1ccn(C(F)F)n1: 106.2
N#C/C=N\OC(=O)CC(F)F: 298.8
N#CCC(=O)O/N=C/C(F)F: 302.5
O=[N+]([O-])c1ccc(C(F)F)[nH]1: 381.0